**Calculated bonds broken and formed (isolated molecules, 298.15 K, bond dissociation enthalpies in kJ/mol, from a machine-learned potential, ±2 kJ/mol)**

OCCc1cnncn1 + chloromethane (CCl) → Cc1nncc(CCO)n1 + hydrogen chloride (Cl): ΔH -58 kJ/mol
  broken: C-H in OCCc1cnncn1 461, C-Cl in chloromethane (CCl) 350
  formed: C-C in Cc1nncc(CCO)n1 438, H-Cl in hydrogen chloride (Cl) 431

OCCc1csc(S)n1 + hydrogen fluoride (F) → OCF + Cc1csc(S)n1: ΔH 27 kJ/mol
  broken: C-C in OCCc1csc(S)n1 322, F-H in hydrogen fluoride (F) 570
  formed: C-F in OCF 488, C-H in Cc1csc(S)n1 377

OCCc1cscn1 + chlorine (ClCl) → OCC(Cl)c1cscn1 + hydrogen chloride (Cl): ΔH -120 kJ/mol
  broken: C-H in OCCc1cscn1 378, Cl-Cl in chlorine (ClCl) 242
  formed: C-Cl in OCC(Cl)c1cscn1 309, H-Cl in hydrogen chloride (Cl) 431